## Bonds broken and formed, calculated (isolated molecules, 298.15 K, bond dissociation enthalpies in kcal/mol, ±0.5 kcal/mol)

NC(N)C(=O)NCC1CC1 + [H][H] -> N + NCC(=O)NCC1CC1
Broken: N-C in NC(N)C(=O)NCC1CC1 74.5, H-H in [H][H] 104.1
Formed: N-H in N 107.2, C-H in NCC(=O)NCC1CC1 83.3
ΔH = 178.6 - 190.5 = -11.9 kcal/mol